Computed bond dissociation enthalpy by substituent (gas phase, 298.15 K, machine-learned potential, ±2 kJ/mol):

| substituent | molecule | product | bond dissociation enthalpy (kJ/mol) |
| --- | --- | --- | --- |
| chloro | C#CCNC(=S)NCl | C#CCN[C]=S + [NH]Cl | 327.3 |
| dimethylphosphino | C#CCNC(=S)NP(C)C | C#CCN[C]=S + CP(C)[NH] | 343.0 |
| fluoromethyl | C#CCNC(=S)NCF | C#CCN[C]=S + [NH]CF | 375.4 |
| carboxymethyl | C#CCNC(=S)NCC(=O)O | C#CCN[C]=S + [NH]CC(=O)O | 376.7 |
| H | C#CCNC(N)=S | C#CCN[C]=S + [NH2] | 386.2 |